# Molecules in contact (computed, gas phase, best geometry found, against the relaxed molecules far apart, machine-learned potential, ±0.4 kJ/mol)

pair: binding energy (kJ/mol)
Br (hydrogen bromide) with NC(N)=O (urea): 35.6
Oc1ccccc1 (phenol) with C1=CCC=C1 (cyclopentadiene): 24.4
COC=O (methyl formate) with Nc1ccccc1 (aniline): 21.7
CC#CC#N with Oc1ccccc1 (phenol): 19.6
CC(C)CC=O with N (ammonia): 16.8
C#C[C@@H](Cl)CBr with Nc1ccccc1 (aniline): 28.1
CCCN=C=O with ClC(Cl)Cl (chloroform): 18.0
S (hydrogen sulfide) with F (hydrogen fluoride): 21.1
CSCC(C)C with C#C (acetylene): 14.6
CC(=O)[O-] (acetate) with NC(N)=O (urea): 134.7
CC(C)(C)CF with CS (methanethiol): 13.6
CC[C@@H]1CO1 with C (methane): 6.4